# Reaction enthalpies from bond strengths (computed, gas phase, 298.15 K, bond dissociation enthalpies in kJ/mol, machine-learned potential, ±1.9 kJ/mol)

C1=NC1C1CCC1 + Cl → ClC1CCC1 + C1=NC1: ΔH 32 kJ/mol
  broken: C-C in C1=NC1C1CCC1 398, Cl-H in Cl 431
  formed: C-Cl in ClC1CCC1 365, C-H in C1=NC1 432